## Six-legged bug cut from diamond, C27H32, heated, 1.5 ps at each temperature, calculated

| temperature (K) | bonds left from before heating | pieces | outcome |
| --- | --- | --- | --- |
| 300 | 100% | 1 | holds its shape |
| 700 | 100% | 1 | holds its shape |
| 1100 | 100% | 1 | holds its shape |
| 1600 | 100% | 1 | holds its shape |
| 2200 | 100% | 1 | holds its shape |